## Vibrations (computed, isolated molecules, harmonic)

### CO/C(CCCO)=N/CCc1ccccc1, C13H19NO2

Harmonic vibrations (cm^-1): 34, 48, 56, 68, 89, 109, 131, 135, 196, 204, 256, 272, 283, 290, 347, 374, 411, 446, 464, 476, 508, 534, 577, 600, 629, 692, 712, 755, 766, 785, 854, 858, 877, 911, 927, 940, 977, 985, 1003, 1016, 1020, 1050, 1054, 1062, 1095, 1108, 1120, 1124, 1173, 1184, 1185, 1198, 1210, 1228, 1234, 1247, 1265, 1270, 1315, 1335, 1360, 1366, 1375, 1385, 1389, 1409, 1456, 1475, 1480, 1486, 1488, 1489, 1492, 1508, 1510, 1513, 1533, 1630, 1653, 1741, 2990, 3014, 3039, 3046, 3057, 3058, 3069, 3091, 3100, 3108, 3116, 3139, 3164, 3166, 3180, 3185, 3197, 3210, 3769
Zero-point energy: 799 kJ/mol
Entropy at 298.15 K (vibrations below 60 cm^-1 counted as 60): 531.8 J/(mol K)
Rotational constants (GHz): 0.692, 0.461, 0.366

### CO/C(CCCO)=N/Cc1ccc(C#N)cc1, C13H16N2O2

Harmonic vibrations (cm^-1): 18, 38, 42, 58, 84, 98, 130, 142, 180, 184, 207, 221, 234, 248, 293, 330, 345, 388, 407, 428, 463, 497, 523, 548, 558, 619, 654, 675, 705, 739, 777, 826, 838, 851, 864, 888, 945, 976, 998, 1021, 1040, 1041, 1047, 1100, 1105, 1117, 1130, 1184, 1187, 1196, 1205, 1216, 1226, 1228, 1258, 1302, 1307, 1330, 1331, 1364, 1376, 1386, 1401, 1416, 1441, 1476, 1482, 1486, 1491, 1508, 1510, 1515, 1545, 1608, 1658, 1720, 2282, 3014, 3025, 3054, 3056, 3061, 3064, 3093, 3107, 3124, 3134, 3169, 3181, 3199, 3211, 3213, 3832
Zero-point energy: 716 kJ/mol
Entropy at 298.15 K (vibrations below 60 cm^-1 counted as 60): 553.8 J/(mol K)
Rotational constants (GHz): 0.848, 0.273, 0.250